## Conformers of CS[C@@H]1C[C@H](C(C)=O)C[C@@H]2CC[C@@H](C)[C@@H]21 (computed, isolated molecules, atoms numbered as in the SMILES, hydrogens last, machine-learned potential, ±0.4 kJ/mol)

| conformer | shape | ΔE (kJ/mol) |
| --- | --- | --- |
| 1 | C1-S2-C3-C4 -167°; C4-C5-C6-C7 152°; S2 on C3 equatorial; C6 on C5 equatorial; C11 on C10 equatorial; C13 on C15 axial | 0.0 |
| 2 | C1-S2-C3-C4 -69°; C4-C5-C6-C7 84°; S2 on C3 equatorial; C6 on C5 equatorial; C11 on C10 equatorial; C13 on C15 axial | 0.8 |
| 3 | C1-S2-C3-C4 -167°; C4-C5-C6-C7 -40°; S2 on C3 equatorial; C6 on C5 equatorial; C11 on C10 equatorial; C13 on C15 axial | 2.5 |
| 4 | C1-S2-C3-C4 46°; C4-C5-C6-C7 154°; S2 on C3 equatorial; C6 on C5 equatorial; C11 on C10 equatorial; C13 on C15 axial | 3.8 |
| 5 | C1-S2-C3-C4 47°; C4-C5-C6-C7 62°; S2 on C3 equatorial; C6 on C5 equatorial; C11 on C10 equatorial; C13 on C15 axial | 5.7 |